## Conformers of O=C(/C=C\C1CC1)OCc1cccs1 (computed, gas phase, atoms numbered as in the SMILES, hydrogens last, ±0.004 eV)

conformer,shape,ΔE (eV)
1,O1-C2-C3-C4 0°; C3-C4-C5-C6 147°; O1-C2-O8-C9 -3°; C2-O8-C9-C10 -83°; O8-C9-C10-C11 92°,0.000
2,O1-C2-C3-C4 3°; C3-C4-C5-C6 -148°; O1-C2-O8-C9 -3°; C2-O8-C9-C10 -82°; O8-C9-C10-C11 95°,0.001
3,O1-C2-C3-C4 163°; C3-C4-C5-C6 -147°; O1-C2-O8-C9 -4°; C2-O8-C9-C10 -84°; O8-C9-C10-C11 90°,0.064
4,O1-C2-C3-C4 178°; C3-C4-C5-C6 146°; O1-C2-O8-C9 -2°; C2-O8-C9-C10 -180°; O8-C9-C10-C11 -120°,0.071
5,O1-C2-C3-C4 0°; C3-C4-C5-C6 148°; O1-C2-O8-C9 0°; C2-O8-C9-C10 -178°; O8-C9-C10-C11 20°,0.077